Isomers, computed (gas phase, 298.15 K):

**C10H12N4O3 (±0.012 eV)**

isomer: relative enthalpy (eV)
CC(=O)[C@@]1([C@H](O)c2nnc(C#N)[nH]2)CCCO1: 0.000
CC(=O)[C@@]1([C@@H](O)c2nnc(C#N)[nH]2)CCCO1: 0.021

**C3H5N3O (±0.007 eV)**

CO/C=C/N=[N+]=[N-]: 0.000
CO/C=C\N=[N+]=[N-]: 0.010

**C18H17N3S (±0.014 eV)**

N#Cc1cscc1/C=C/[C@@H]1C[C@@H]2CCC[C@@H]2c2nnccc21: 0.000
N#Cc1cscc1/C=C\[C@@H]1C[C@@H]2CCC[C@@H]2c2nnccc21: 0.035
N#Cc1cscc1/C=C/[C@@H]1C[C@@H]2CCC[C@H]2c2nnccc21: 0.095
N#Cc1cscc1/C=C/[C@@H]1C[C@H]2CCC[C@@H]2c2nnccc21: 0.096

**C11H9N7O5 (±0.04 eV)**

CC(=O)Nc1nc(/N=N/c2ccnc(C(=O)OC(N)=O)n2)co1: 0.000
O=C(NCC(=O)c1n[nH]c([N+](=O)[O-])n1)c1cc(/C=N/O)ccn1: 3.776

**C4H4F2O (±0.007 eV)**

O=C/C=C/C(F)F: 0.000
O=C/C=C\C(F)F: 0.127

**C12H11BrO2 (±0.011 eV)**

C=C/C=C(\Br)C(=O)c1ccc(OC)cc1: 0.000
C=C/C=C(/Br)C(=O)c1ccc(OC)cc1: 0.061

**C9H6BrN5O4S (±0.013 eV)**

O=C(Oc1c(/C=N\O)sc(NO)c1Br)c1ccnnn1: 0.000
O=C(Oc1c(/C=N/O)sc(NO)c1Br)c1ccnnn1: 0.024

**C7H12O3 (±0.009 eV)**

CC(=O)C/C(O)=C/CCO: 0.000
CC(=O)C/C(O)=C\CCO: 0.025